# Enthalpies of isomers, computed (gas phase, 298.15 K)

## C8H14N4O3 (±0.011 eV)

isomer: ΔH relative to the lowest isomer listed (eV)
- COC(=O)[C@@]1(/N=N/[C@H]2CCNN2)CCO1: 0.000
- COC(=O)[C@@]1(/N=N/[C@@H]2CCNN2)CCO1: 0.000

## C9H13NO (±0.009 eV)

- N#CC[C@@H]1C=CCC[C@H]1CO: 0.000
- N#CC[C@@H]1C=CCC[C@@H]1CO: 0.023

## C11H15N3O2 (±0.03 eV)

- O=C(O)C1(Nc2cncnc2)CCCCC1: 0.000
- CC(=O)O/N=C/c1ccnnc1CC(C)C: 2.663
- CN(C)/C=N/OC(=O)Cc1ccc(N)cc1: 1.911
- C[C@@](Cc1ccnnc1)(C1CCC1)[N+](=O)[O-]: 4.664
- ONc1conc1C#C[C@@H]1CCCNCC1: 5.643

## C10H16ClFS (±0.01 eV)

- CC[C@@H](Cl)/C=C(/F)[C@@H]1CS[C@H](C)C1: 0.000
- CC[C@@H](Cl)/C=C(/F)[C@H]1CS[C@@H](C)C1: 0.008
- CC[C@@H](Cl)/C=C(/F)[C@H]1CS[C@H](C)C1: 0.018
- CC[C@@H](Cl)/C=C(/F)[C@@H]1CS[C@@H](C)C1: 0.013

## C5H8N2O (±0.008 eV)

- N#CC/C=C\[C@@H](N)O: 0.109
- N#CC/C=C/[C@@H](N)O: 0.000

## C7H15NOS2 (±0.02 eV)

- CC(C)(C)CSSCC(N)=O: 0.000
- CC(=O)NCSSCC(C)C: 0.225
- CC(=O)CCSSCN(C)C: 1.291

## C7H10N2O3 (±0.01 eV)

- CC(=O)O[C@@](N)(C#N)C[C@@H]1CO1: 0.000
- CC(=O)O[C@@](N)(C#N)C[C@H]1CO1: 0.004

## C7H9N5O5S (±0.012 eV)

- CO[C@@H](Oc1nc(O)[nH]c1S)[C@@H](O)c1nnon1: 0.051
- CO[C@@H](Oc1nc(O)[nH]c1S)[C@H](O)c1nnon1: 0.000